**Conformers, computed (gas phase, atoms numbered as in the SMILES, hydrogens last, ±0.004 eV)**

N[C@]1(N(CF)CC(F)F)C[C@]2(/N=C\c3nnco3)S[C@H]2[C@H](Br)[C@@H]1F:

| conformer | shape | relative energy (eV) |
| --- | --- | --- |
| 1 | H25-N1-C2-N3 48°; N1-C2-N3-C4 26°; C2-N3-C4-F5 -101°; C2-N3-C6-C7 125°; N3-C6-C7-F8 171° | 0.000 |
| 2 | H25-N1-C2-N3 59°; N1-C2-N3-C4 154°; C2-N3-C4-F5 65°; C2-N3-C6-C7 119°; N3-C6-C7-F8 56° | 0.052 |
| 3 | H25-N1-C2-N3 -76°; N1-C2-N3-C4 -74°; C2-N3-C4-F5 65°; C2-N3-C6-C7 120°; N3-C6-C7-F8 60° | 0.123 |
| 4 | H25-N1-C2-N3 -68°; N1-C2-N3-C4 -57°; C2-N3-C4-F5 77°; C2-N3-C6-C7 161°; N3-C6-C7-F8 75° | 0.185 |

CC(=O)NC=C=C[C@H]1CO1:

| conformer | shape | relative energy (eV) |
| --- | --- | --- |
| 1 | C1-C2-N4-C5 -179°; C2-N4-C5-C6 -180°; C6-C7-C8-C9 153° | 0.000 |
| 2 | C1-C2-N4-C5 179°; C2-N4-C5-C6 -180°; C6-C7-C8-C9 154° | 0.000 |
| 3 | C1-C2-N4-C5 179°; C2-N4-C5-C6 -180°; C6-C7-C8-C9 151° | 0.015 |
| 4 | C1-C2-N4-C5 -179°; C2-N4-C5-C6 179°; C6-C7-C8-C9 15° | 0.070 |
| 5 | C1-C2-N4-C5 177°; C2-N4-C5-C6 180°; C6-C7-C8-C9 14° | 0.070 |

CC(=O)C/C=C(\NC(C)=O)C1CC1:

| conformer | shape | relative energy (eV) |
| --- | --- | --- |
| 1 | C1-C2-C4-C5 88°; C2-C4-C5-C6 75°; C5-C6-N7-C8 155°; C6-N7-C8-C9 173°; C5-C6-C11-C12 34°; hydrogen bond N7-H···O3 2.00 Å | 0.000 |
| 2 | C1-C2-C4-C5 -88°; C2-C4-C5-C6 -75°; C5-C6-N7-C8 -154°; C6-N7-C8-C9 -178°; C5-C6-C11-C12 -30°; hydrogen bond N7-H···O3 1.99 Å | 0.004 |
| 3 | C1-C2-C4-C5 -88°; C2-C4-C5-C6 -76°; C5-C6-N7-C8 -161°; C6-N7-C8-C9 -173°; C5-C6-C11-C12 79°; hydrogen bond N7-H···O3 1.98 Å | 0.026 |
| 4 | C1-C2-C4-C5 88°; C2-C4-C5-C6 76°; C5-C6-N7-C8 163°; C6-N7-C8-C9 177°; C5-C6-C11-C12 -83°; hydrogen bond N7-H···O3 1.99 Å | 0.031 |
| 5 | C1-C2-C4-C5 -153°; C2-C4-C5-C6 114°; C5-C6-N7-C8 -55°; C6-N7-C8-C9 -166°; C5-C6-C11-C12 -101° | 0.087 |

C=CC/C=C/[C@H]1C[C@@H]1c1ccc(Cl)cc1:

| conformer | shape | relative energy (eV) |
| --- | --- | --- |
| 1 | C1-C2-C3-C4 -118°; C2-C3-C4-C5 -116°; C4-C5-C6-C7 147°; C7-C8-C9-C10 -143° | 0.000 |
| 2 | C1-C2-C3-C4 -117°; C2-C3-C4-C5 -119°; C4-C5-C6-C7 19°; C7-C8-C9-C10 -31° | 0.001 |
| 3 | C1-C2-C3-C4 120°; C2-C3-C4-C5 -120°; C4-C5-C6-C7 146°; C7-C8-C9-C10 -130° | 0.025 |
| 4 | C1-C2-C3-C4 -117°; C2-C3-C4-C5 10°; C4-C5-C6-C7 -95°; C7-C8-C9-C10 146° | 0.033 |
| 5 | C1-C2-C3-C4 -11°; C2-C3-C4-C5 115°; C4-C5-C6-C7 -34°; C7-C8-C9-C10 -136° | 0.078 |

C=CC/C=C\[C@H]1C[C@@H]1c1ccc(Cl)cc1:

| conformer | shape | relative energy (eV) |
| --- | --- | --- |
| 1 | C1-C2-C3-C4 -7°; C2-C3-C4-C5 88°; C4-C5-C6-C7 153°; C7-C8-C9-C10 -125° | 0.000 |
| 2 | C1-C2-C3-C4 11°; C2-C3-C4-C5 -110°; C4-C5-C6-C7 46°; C7-C8-C9-C10 145° | 0.036 |
| 3 | C1-C2-C3-C4 -119°; C2-C3-C4-C5 -114°; C4-C5-C6-C7 -141°; C7-C8-C9-C10 150° | 0.046 |
| 4 | C1-C2-C3-C4 117°; C2-C3-C4-C5 117°; C4-C5-C6-C7 54°; C7-C8-C9-C10 -33° | 0.071 |
| 5 | C1-C2-C3-C4 -9°; C2-C3-C4-C5 105°; C4-C5-C6-C7 72°; C7-C8-C9-C10 -35° | 0.077 |

C/N=C(/Br)Cc1ccc([N+](=O)[O-])cc1:

| conformer | shape | relative energy (eV) |
| --- | --- | --- |
| 1 | N2-C3-C5-C6 -106°; C3-C5-C6-C7 -107°; C8-C9-N10-O11 180° | 0.000 |
| 2 | N2-C3-C5-C6 109°; C3-C5-C6-C7 130°; C8-C9-N10-O11 -179° | 0.002 |
| 3 | N2-C3-C5-C6 71°; C3-C5-C6-C7 43°; C8-C9-N10-O11 -180° | 0.024 |